Stool cut from graphene, hydrogen on its rim, C62H20, heated, 1.5 ps at each temperature, calculated

temperature (K)  bonds left from before heating  pieces  outcome
1000             100%                            1       holds its shape
1800             100%                            1       holds its shape
2500             100%                            1       holds its shape
3200             100%                            1       holds its shape
4000             100%                            1       holds its shape